## Conformers (computed, isolated molecules, atoms numbered as in the SMILES, hydrogens last, ±0.1 kcal/mol)

### O=C1N[C@@H](C2CC2)[C@H]1CF

conformer: shape | energy above the lowest (kcal/mol)
1: N3-C4-C5-C6 -93°; C4-C8-C9-F10 -76° | 0.00
2: N3-C4-C5-C6 -44°; C4-C8-C9-F10 -74° | 0.05
3: N3-C4-C5-C6 -95°; C4-C8-C9-F10 57° | 0.26
4: N3-C4-C5-C6 -45°; C4-C8-C9-F10 62° | 1.98
5: N3-C4-C5-C6 -163°; C4-C8-C9-F10 -177° | 2.17

### N#C[C@@](O)(S)CCC(=O)O

1: C2-C3-O4-H11 -156°; C2-C3-S5-H12 -58°; C2-C3-C6-C7 69°; C3-C6-C7-C8 82°; C6-C7-C8-O9 -4°; hydrogen bond O4-H···O9 1.99 Å | 0.00
2: C2-C3-O4-H11 -138°; C2-C3-S5-H12 58°; C2-C3-C6-C7 64°; C3-C6-C7-C8 83°; C6-C7-C8-O9 -12°; hydrogen bond O4-H···O9 1.85 Å | 1.36
3: C2-C3-O4-H11 68°; C2-C3-S5-H12 175°; C2-C3-C6-C7 63°; C3-C6-C7-C8 180°; C6-C7-C8-O9 1° | 1.45
4: C2-C3-O4-H11 68°; C2-C3-S5-H12 177°; C2-C3-C6-C7 -54°; C3-C6-C7-C8 -179°; C6-C7-C8-O9 2° | 1.81
5: C2-C3-O4-H11 65°; C2-C3-S5-H12 -175°; C2-C3-C6-C7 -180°; C3-C6-C7-C8 -174°; C6-C7-C8-O9 -2° | 2.76

### C=C[C@@H](N/C=C/c1ccc(Cl)cc1)S(C)(=O)=O

1: C1-C2-C3-N4 133°; C2-C3-N4-C5 -73°; C3-N4-C5-C6 -11°; C5-C6-C7-C8 -159°; C2-C3-S14-C15 172° | 0.00
2: C1-C2-C3-N4 158°; C2-C3-N4-C5 -72°; C3-N4-C5-C6 12°; C5-C6-C7-C8 15°; C2-C3-S14-C15 -48°; hydrogen bond N4-H···O16 2.21 Å | 0.03
3: C1-C2-C3-N4 19°; C2-C3-N4-C5 61°; C3-N4-C5-C6 142°; C5-C6-C7-C8 159°; C2-C3-S14-C15 -61° | 0.05
4: C1-C2-C3-N4 -13°; C2-C3-N4-C5 -71°; C3-N4-C5-C6 -144°; C5-C6-C7-C8 -164°; C2-C3-S14-C15 -57°; hydrogen bond N4-H···O16 2.29 Å | 0.14
5: C1-C2-C3-N4 123°; C2-C3-N4-C5 -72°; C3-N4-C5-C6 146°; C5-C6-C7-C8 165°; C2-C3-S14-C15 174° | 0.93

### C=CN1CCC(C#N)CC1

conformer: shape; energy above the lowest (kcal/mol)
1: C1-C2-N3-C4 143°; 0.00
2: C1-C2-N3-C4 155°; 5.49
3: C1-C2-N3-C4 10°; 5.69

### c1nc(CN[C@@]23NCCC[C@@H]2c2ncoc2CN3)co1

conformer: shape | energy above the lowest (kcal/mol)
1: N2-C3-C4-N5 -58°; C3-C4-N5-C6 163°; C4-N5-C6-N7 57°; N5 on C6 axial; N18 on C6 equatorial; C12 on C11 axial | 0.00
2: N2-C3-C4-N5 -45°; C3-C4-N5-C6 -89°; C4-N5-C6-N7 -73°; N5 on C6 equatorial; N18 on C6 axial; C12 on C11 equatorial | 0.57
3: N2-C3-C4-N5 34°; C3-C4-N5-C6 81°; C4-N5-C6-N7 66°; N5 on C6 axial; N18 on C6 equatorial; C12 on C11 axial | 0.69
4: N2-C3-C4-N5 53°; C3-C4-N5-C6 -165°; C4-N5-C6-N7 50° | 4.02

### c1nc(CN[C@@]23NCCC[C@H]2c2ncoc2CN3)co1

1: N2-C3-C4-N5 58°; C3-C4-N5-C6 -171°; C4-N5-C6-N7 50°; N5 on C6 axial; N18 on C6 equatorial; C12 on C11 equatorial | 0.00
2: N2-C3-C4-N5 -57°; C3-C4-N5-C6 165°; C4-N5-C6-N7 62°; N5 on C6 axial; N18 on C6 equatorial; C12 on C11 equatorial | 0.12
3: N2-C3-C4-N5 -165°; C3-C4-N5-C6 -176°; C4-N5-C6-N7 66°; N5 on C6 axial; N18 on C6 equatorial; C12 on C11 equatorial | 0.22
4: N2-C3-C4-N5 55°; C3-C4-N5-C6 -167°; C4-N5-C6-N7 49°; N5 on C6 axial; N18 on C6 equatorial; C12 on C11 equatorial | 3.63
5: N2-C3-C4-N5 -54°; C3-C4-N5-C6 -95°; C4-N5-C6-N7 51°; N5 on C6 axial; N18 on C6 equatorial; C12 on C11 equatorial | 4.21